**Calculated isomers (gas phase, 298.15 K)**

C17H15N (±1.2 kJ/mol)

isomer                          enthalpy above the lowest of these (kJ/mol)
Cc1ccc(C/C=C\c2ccc(C#N)cc2)cc1  7.9
Cc1ccc(C/C=C/c2ccc(C#N)cc2)cc1  0.0

C17H22N2O3 (±1.3 kJ/mol)

isomer                                                                     enthalpy above the lowest of these (kJ/mol)
C#C[C@@H]1CCC[C@@H]2CC[C@@H](N[C@@]3(C=O)[C@H](/C=N/O)[C@@H]3C=O)[C@@H]21  15.1
C#C[C@@H]1CCC[C@@H]2CC[C@H](N[C@]3(C=O)[C@@H](C=O)[C@@H]3/C=N\O)[C@@H]21   14.7
C#C[C@@H]1CCC[C@@H]2CC[C@@H](N[C@@]3(C=O)[C@H](/C=N\O)[C@@H]3C=O)[C@@H]21  2.7
C#C[C@@H]1CCC[C@@H]2CC[C@@H](N[C@]3(C=O)[C@H](C=O)[C@H]3/C=N/O)[C@@H]21    0.0

C7H11NO2 (±1.9 kJ/mol)

isomer                 enthalpy above the lowest of these (kJ/mol)
CC#CCC(=O)N(C)CO       183.0
NC1=CCC[C@@H]1CC(=O)O  0.0

C9H13FN2O4S (±1.1 kJ/mol)

isomer                                             enthalpy above the lowest of these (kJ/mol)
O/N=C\[C@@H]1CC[C@@]2(/C=N/O)[C@@H](O)SCO[C@]12F   7.3
O/N=C/[C@@H]1CC[C@]2(/C=N/O)[C@H](O)SCO[C@@]12F    4.8
O/N=C/[C@@H]1CC[C@@]2(/C=N/O)[C@@H](O)SCO[C@@]12F  4.7
O/N=C/[C@@H]1CC[C@]2(/C=N/O)[C@H](O)SCO[C@]12F     0.0

C10H13NOS (±1 kJ/mol)

isomer                       enthalpy above the lowest of these (kJ/mol)
Cc1ccc(/C=N\C[S@@](C)=O)cc1  21.5
Cc1ccc(/C=N/C[S@@](C)=O)cc1  0.0

C13H12ClNO2 (±3 kJ/mol)

isomer                                      enthalpy above the lowest of these (kJ/mol)
O=CN(Cc1ccc(Cl)cc1)Cc1ccco1                 109.7
O=C(Cc1ccc(Cl)cc1)NCc1ccco1                 73.9
O=C1NC(=O)[C@@H](C2CC2)[C@@H]1c1ccc(Cl)cc1  36.5
C=C(C)[C@@H]1C(=O)NC(=O)[C@H]1c1ccc(Cl)cc1  0.0